Conformers (computed, isolated molecules, atoms numbered as in the SMILES, hydrogens last, ±0.004 eV)

O=S(=O)(C[C@H]1OCSC[C@@H]1NO)[C@H]1CCSc2ccccc21

conformer: shape | ΔE (eV)
- 1: O1-S2-C4-C5 -175°; S2-C4-C5-O6 121°; C9-C10-N11-O12 164°; C10-N11-O12-H32 112°; O1-S2-C13-C14 44°; C4 on C5 equatorial; N11 on C10 equatorial; hydrogen bond O12-H···O3 1.99 Å | 0.000
- 2: O1-S2-C4-C5 52°; S2-C4-C5-O6 122°; C9-C10-N11-O12 52°; C10-N11-O12-H32 128°; O1-S2-C13-C14 -80°; C4 on C5 equatorial; N11 on C10 equatorial | 0.121
- 3: O1-S2-C4-C5 -82°; S2-C4-C5-O6 52°; C9-C10-N11-O12 179°; C10-N11-O12-H32 -127°; O1-S2-C13-C14 52°; C4 on C5 axial; N11 on C10 axial | 0.198
- 4: O1-S2-C4-C5 65°; S2-C4-C5-O6 128°; C9-C10-N11-O12 -65°; C10-N11-O12-H32 -88°; O1-S2-C13-C14 166°; C4 on C5 equatorial; N11 on C10 equatorial; hydrogen bond O12-H···O1 1.91 Å | 0.224
- 5: O1-S2-C4-C5 45°; S2-C4-C5-O6 75°; C9-C10-N11-O12 156°; C10-N11-O12-H32 -54°; O1-S2-C13-C14 25°; C4 on C5 equatorial; N11 on C10 equatorial | 0.253

O=S(=O)(C[C@H]1OCSC[C@@H]1NO)[C@@H]1CCSc2ccccc21

- 1: O1-S2-C4-C5 178°; S2-C4-C5-O6 -76°; C9-C10-N11-O12 -81°; C10-N11-O12-H32 127°; O1-S2-C13-C14 -46°; C4 on C5 equatorial; N11 on C10 equatorial; hydrogen bond N11-H···O3 2.16 Å | 0.000
- 2: O1-S2-C4-C5 61°; S2-C4-C5-O6 125°; C9-C10-N11-O12 160°; C10-N11-O12-H32 114°; O1-S2-C13-C14 -162°; C4 on C5 equatorial; N11 on C10 equatorial; hydrogen bond O12-H···O1 1.92 Å | 0.069
- 3: O1-S2-C4-C5 180°; S2-C4-C5-O6 -74°; C9-C10-N11-O12 -82°; C10-N11-O12-H32 129°; O1-S2-C13-C14 158°; C4 on C5 equatorial; N11 on C10 equatorial; hydrogen bond N11-H···O3 2.25 Å | 0.083
- 4: O1-S2-C4-C5 -41°; S2-C4-C5-O6 -65°; C9-C10-N11-O12 175°; C10-N11-O12-H32 -107°; O1-S2-C13-C14 -50°; C4 on C5 equatorial; N11 on C10 equatorial | 0.112
- 5: O1-S2-C4-C5 173°; S2-C4-C5-O6 -73°; C9-C10-N11-O12 -81°; C10-N11-O12-H32 128°; O1-S2-C13-C14 73°; C4 on C5 equatorial; N11 on C10 equatorial; hydrogen bond N11-H···O3 2.21 Å | 0.122

O=S(=O)(C/C=N/[C@H]1CCCCNCC1)c1nncnc1O

- 1: O1-S2-C4-C5 -170°; S2-C4-C5-N6 122°; C5-N6-C7-C8 120°; O1-S2-C15-N16 -176°; N19-C20-O21-H40 178°; hydrogen bond O21-H···O1 1.76 Å | 0.000
- 2: O1-S2-C4-C5 -53°; S2-C4-C5-N6 -121°; C5-N6-C7-C8 121°; O1-S2-C15-N16 45°; N19-C20-O21-H40 -178°; hydrogen bond O21-H···O3 1.75 Å | 0.003
- 3: O1-S2-C4-C5 -48°; S2-C4-C5-N6 -94°; C5-N6-C7-C8 128°; O1-S2-C15-N16 174°; N19-C20-O21-H40 -179°; hydrogen bond O21-H···O1 1.75 Å | 0.022
- 4: O1-S2-C4-C5 -68°; S2-C4-C5-N6 -115°; C5-N6-C7-C8 131°; O1-S2-C15-N16 -162°; N19-C20-O21-H40 175°; hydrogen bond O21-H···O1 1.77 Å | 0.132
- 5: O1-S2-C4-C5 -158°; S2-C4-C5-N6 -87°; C5-N6-C7-C8 -38°; O1-S2-C15-N16 59°; N19-C20-O21-H40 177°; hydrogen bond O21-H···O3 1.74 Å | 0.136

O=S(=O)(C/C=N/[C@H]1CS[C@H]2NCO[C@@H]12)c1nnco1

- 1: O1-S2-C4-C5 -59°; S2-C4-C5-N6 -103°; C5-N6-C7-C8 123°; O1-S2-C15-N16 3° | 0.000
- 2: O1-S2-C4-C5 -57°; S2-C4-C5-N6 -104°; C5-N6-C7-C8 125°; O1-S2-C15-N16 4° | 0.004
- 3: O1-S2-C4-C5 177°; S2-C4-C5-N6 70°; C5-N6-C7-C8 119°; O1-S2-C15-N16 52° | 0.013
- 4: O1-S2-C4-C5 74°; S2-C4-C5-N6 -110°; C5-N6-C7-C8 143°; O1-S2-C15-N16 119° | 0.081
- 5: O1-S2-C4-C5 61°; S2-C4-C5-N6 117°; C5-N6-C7-C8 135°; O1-S2-C15-N16 106° | 0.131